Conformers, calculated (isolated molecules, atoms numbered as in the SMILES, hydrogens last, machine-learned potential, ±0.4 kJ/mol)

**CC(C)(C)/C=N/C(=O)CC1CCC1**

| conformer | shape | energy above the lowest (kJ/mol) |
| --- | --- | --- |
| 1 | C1-C2-C5-N6 118°; C5-N6-C7-O8 -55°; N6-C7-C9-C10 -174°; C7-C9-C10-C11 174° | 0.0 |
| 2 | C1-C2-C5-N6 120°; C5-N6-C7-O8 -52°; N6-C7-C9-C10 -178°; C7-C9-C10-C11 70° | 0.1 |
| 3 | C1-C2-C5-N6 1°; C5-N6-C7-O8 49°; N6-C7-C9-C10 -78°; C7-C9-C10-C11 -65° | 1.8 |
| 4 | C1-C2-C5-N6 -122°; C5-N6-C7-O8 2°; N6-C7-C9-C10 178°; C7-C9-C10-C11 -70° | 5.9 |
| 5 | C1-C2-C5-N6 124°; C5-N6-C7-O8 -1°; N6-C7-C9-C10 -63°; C7-C9-C10-C11 -66° | 7.6 |

**CC(C)(C)/C=N\C(=O)CC1CCC1**

| conformer | shape | energy above the lowest (kJ/mol) |
| --- | --- | --- |
| 1 | C1-C2-C5-N6 -88°; C5-N6-C7-O8 74°; N6-C7-C9-C10 175°; C7-C9-C10-C11 -177° | 0.0 |
| 2 | C1-C2-C5-N6 36°; C5-N6-C7-O8 75°; N6-C7-C9-C10 -177°; C7-C9-C10-C11 71° | 1.6 |
| 3 | C1-C2-C5-N6 120°; C5-N6-C7-O8 -83°; N6-C7-C9-C10 -177°; C7-C9-C10-C11 -176° | 2.6 |
| 4 | C1-C2-C5-N6 -154°; C5-N6-C7-O8 -77°; N6-C7-C9-C10 88°; C7-C9-C10-C11 66° | 3.5 |

**C#Cc1cc([C@H](C)C/C=N\O)c([C@@H](C)N)s1**

| conformer | shape | energy above the lowest (kJ/mol) |
| --- | --- | --- |
| 1 | C4-C5-C6-C7 56°; C5-C6-C8-C9 -169°; C6-C8-C9-N10 78°; C9-N10-O11-H26 178°; C5-C12-C13-C14 159°; hydrogen bond N15-H···O11 2.26 Å | 0.0 |
| 2 | C4-C5-C6-C7 61°; C5-C6-C8-C9 -176°; C6-C8-C9-N10 82°; C9-N10-O11-H26 179°; C5-C12-C13-C14 -68° | 5.8 |
| 3 | C4-C5-C6-C7 24°; C5-C6-C8-C9 61°; C6-C8-C9-N10 -103°; C9-N10-O11-H26 177°; C5-C12-C13-C14 122°; hydrogen bond N15-H···O11 2.30 Å | 5.8 |
| 4 | C4-C5-C6-C7 26°; C5-C6-C8-C9 59°; C6-C8-C9-N10 -112°; C9-N10-O11-H26 -179°; C5-C12-C13-C14 133°; hydrogen bond N15-H···O11 2.25 Å | 6.1 |
| 5 | C4-C5-C6-C7 68°; C5-C6-C8-C9 -58°; C6-C8-C9-N10 -82°; C9-N10-O11-H26 -177°; C5-C12-C13-C14 -68° | 7.2 |

**NC(=O)c1cccc(C(=O)OCC=O)c1**

| conformer | shape | energy above the lowest (kJ/mol) |
| --- | --- | --- |
| 1 | H16-N1-C2-O3 -162°; N1-C2-C4-C5 -163°; C7-C8-C9-O10 176°; C8-C9-O11-C12 175°; C9-O11-C12-C13 -75° | 0.0 |
| 2 | H16-N1-C2-O3 -161°; N1-C2-C4-C5 -165°; C7-C8-C9-O10 -2°; C8-C9-O11-C12 174°; C9-O11-C12-C13 -75° | 2.1 |
| 3 | H16-N1-C2-O3 159°; N1-C2-C4-C5 -18°; C7-C8-C9-O10 4°; C8-C9-O11-C12 176°; C9-O11-C12-C13 -74° | 3.7 |
| 4 | H16-N1-C2-O3 164°; N1-C2-C4-C5 166°; C7-C8-C9-O10 2°; C8-C9-O11-C12 -180°; C9-O11-C12-C13 -174° | 4.3 |
| 5 | H16-N1-C2-O3 -8°; N1-C2-C4-C5 -163°; C7-C8-C9-O10 179°; C8-C9-O11-C12 -180°; C9-O11-C12-C13 -180° | 5.4 |

**O[C@H]1CCC[C@H](Br)O1**

| conformer | shape | energy above the lowest (kJ/mol) |
| --- | --- | --- |
| 1 | H9-O1-C2-C3 178°; O1 on C2 equatorial; Br7 on C6 axial | 0.0 |
| 2 | H9-O1-C2-C3 -58°; O1 on C2 equatorial; Br7 on C6 axial | 4.0 |
| 3 | H9-O1-C2-C3 176°; O1 on C2 axial; Br7 on C6 equatorial | 10.3 |
| 4 | H9-O1-C2-C3 -31°; O1 on C2 axial; Br7 on C6 equatorial | 23.9 |
| 5 | H9-O1-C2-C3 178° | 26.4 |

**O[C@H]1CCC[C@@H](Br)O1**

| conformer | shape | energy above the lowest (kJ/mol) |
| --- | --- | --- |
| 1 | H9-O1-C2-C3 -169°; O1 on C2 axial; Br7 on C6 axial | 0.0 |
| 2 | H9-O1-C2-C3 -70°; O1 on C2 axial; Br7 on C6 axial | 1.3 |
| 3 | H9-O1-C2-C3 -174°; O1 on C2 equatorial; Br7 on C6 equatorial | 9.1 |
| 4 | H9-O1-C2-C3 -172° | 10.4 |